Calculated enthalpies of isomers (gas phase, 298.15 K)

**C5H8BNO3S (±0.5 kcal/mol)**

isomer: enthalpy above the lowest of these (kcal/mol)
- N#CCCSC(=O)CB(O)O: 0.0
- N#CCCC(=S)OCB(O)O: 16.5
- C[S@@](=O)c1ccc(B(O)O)[nH]1: 20.2

**C12H26ClNSSi (±0.3 kcal/mol)**

- CC(C)[C@@H]1SC[C@@H]([Si](C)(C)CCN)C[C@H]1Cl: 0.0
- CC(C)[C@@H]1SC[C@@H]([Si](C)(C)CCN)C[C@@H]1Cl: 0.5
- CC(C)[C@@H]1SC[C@H]([Si](C)(C)CCN)C[C@@H]1Cl: 3.2

**C13H17NO (±0.7 kcal/mol)**

- C=CCCNC(=O)CCc1ccccc1: 0.0
- C=CCC(=O)N(C)CCc1ccccc1: 9.2

**C12H13N3O2 (±0.7 kcal/mol)**

- CN(/C=C/c1ccc([N+](=O)[O-])cc1)CCC#N: 0.0
- N#C[C@@](N)(Cc1ccc([N+](=O)[O-])cc1)C1CC1: 1.0

**C15H21N7O (±0.3 kcal/mol)**

- O=C(N/C(=N\c1ncc[nH]1)c1nc[nH]n1)C1CCCCCCC1: 0.0
- O=C(N/C(=N/c1ncc[nH]1)c1nc[nH]n1)C1CCCCCCC1: 5.7

**C14H16N6O2 (±0.9 kcal/mol)**

- CCc1ccc(C(=O)N(C)c2cnc(NC(C)=O)nn2)cn1: 0.0
- C=C(C(=O)O)C(C)(C)c1nccnc1CNc1cncnn1: 23.9
- O=C(N[C@@]1(/N=C/c2ccccc2)CCCOC1)n1cnnn1: 25.0
- C=C/C(=C\n1cnnc1)c1cnnc([C@@H](CO)NC(C)=O)c1: 45.3

**C4H10BO2PS (±0.4 kcal/mol)**

- CP(C)C(=S)CB(O)O: 0.0
- CP(C)CC(=S)B(O)O: 2.4

**C11H12N2O2S (±0.7 kcal/mol)**

- CS(=O)(=O)c1c[nH]c(Cc2ccccc2)n1: 0.0
- CS(=O)(=O)c1nc(Cc2ccccc2)c[nH]1: 3.1
- CS(=O)(=O)c1cc(Cc2ccccc2)n[nH]1: 15.1
- COc1cc(N(C)CC=O)c(/C=C/C#N)s1: 48.0
- C#Cc1oc(OCC)c(C#N)c1[C@@H](N)SC: 63.9